Geometry (calculated, isolated molecules, Å, at the energy minimum):

25
C10H11BrO3
C -0.314 1.948 -2.895
H -3.334 0.520 -2.359
H 2.496 -0.769 2.859
H 2.092 -2.227 0.943
H 0.222 1.500 4.164
C 0.182 -1.481 0.389
H 1.518 1.319 -1.947
O -0.532 -0.402 3.181
H -1.990 -0.893 -0.875
C 1.229 -1.783 1.437
H -0.758 -1.153 0.823
C 0.453 1.164 -2.049
C 1.666 -0.536 2.192
O 0.972 1.190 3.641
H -2.283 2.335 -3.670
H 2.025 0.235 1.511
H 0.816 -2.519 2.124
H 0.158 2.734 -3.467
C -1.685 1.725 -3.010
C -0.152 0.151 -1.310
C 0.572 0.056 3.036
Br -0.269 -3.174 -0.534
O 0.703 -0.556 -0.495
C -2.273 0.708 -2.272
C -1.515 -0.091 -1.418

Structure: O=C(O)CC[C@H](Br)Oc1ccccc1

35
C15H17NO2
H -3.189 2.990 0.416
H 0.772 -0.217 -2.185
C -0.301 1.150 -0.054
C 1.012 1.409 0.023
C 3.400 0.952 -0.392
C 2.812 -0.683 -2.563
C -1.314 1.832 0.759
H -2.911 1.634 -0.770
H -4.759 -1.208 0.768
H -3.070 -3.029 1.133
H 3.627 1.589 0.453
H -2.452 -0.650 0.050
C -2.501 1.069 1.323
C 1.791 -0.067 -1.860
C 4.124 -0.468 -2.161
H -1.799 -0.967 3.014
C 2.063 0.754 -0.757
C 4.437 0.345 -1.085
C -2.659 -0.401 1.093
H -0.930 2.622 1.389
C -2.709 2.046 0.209
C -3.983 -1.079 1.519
H -0.657 0.391 -0.743
H 2.613 -1.315 -3.414
H -2.808 1.397 2.309
H -4.407 -0.571 2.387
H 1.351 2.154 0.736
O 6.355 -0.897 -2.541
H -3.454 -2.835 2.852
C -3.156 -2.311 1.947
H -0.958 -1.783 1.681
N 5.208 -1.115 -2.904
C -1.917 -1.393 2.017
H 5.469 0.491 -0.807
O 4.901 -1.836 -3.843

Structure: O=[N+]([O-])c1ccc(/C=C/[C@H]2C[C@H]2C2CCC2)cc1

35
C15H17NO2
O -4.681 2.995 -1.329
C -1.251 3.664 -1.943
H -0.701 -1.217 2.187
C 1.436 1.271 -0.860
N -3.699 3.604 -1.728
C 1.442 -2.559 -1.190
C 0.374 -1.145 2.364
H 0.156 -3.772 2.180
H 2.802 -0.273 -0.647
C 1.055 -3.181 2.360
C 1.763 -0.031 -0.840
C 0.574 -2.195 -0.024
H 1.755 -1.817 3.920
H -0.434 -2.595 -0.040
H 2.503 -2.652 -0.999
C 0.101 1.842 -1.075
H 0.652 -0.096 2.454
H 1.909 -3.849 2.451
C -2.384 2.998 -1.499
H -0.993 0.282 -0.079
H -1.351 4.612 -2.447
C -2.311 1.785 -0.832
H 2.179 -1.669 1.284
H 2.235 1.992 -0.731
O -3.735 4.681 -2.306
H 1.053 -3.230 -1.940
H 0.104 -2.370 4.253
H 0.882 3.588 -2.052
C 0.864 -1.170 -1.111
C 1.145 -2.016 1.346
C 0.816 -2.131 3.467
C -0.014 3.082 -1.718
H -3.217 1.315 -0.482
C -1.065 1.213 -0.623
H 0.035 -0.957 -1.772

Structure: O=[N+]([O-])c1ccc(/C=C\[C@H]2C[C@H]2C2CCC2)cc1

24
C6H15BrOSi
H -3.132 -1.853 1.076
C -2.115 -2.088 1.372
H -1.164 2.169 -1.756
C 0.036 -1.191 1.376
H 0.126 -1.470 2.432
C 0.637 -0.606 -1.866
Br 0.498 1.423 2.438
C -1.073 1.694 -0.777
Si 0.557 0.811 -0.650
H 1.892 -0.179 1.194
O -1.314 -0.976 1.042
H -2.088 -2.285 2.447
H -1.160 2.469 -0.016
H -1.898 0.997 -0.647
H -0.189 -1.300 -1.705
H 1.900 2.436 -1.941
C 0.834 0.053 1.071
H -1.782 -2.986 0.841
H 1.952 2.807 -0.217
H 0.444 -2.015 0.772
H 1.573 -1.162 -1.781
H 2.933 1.493 -0.868
H 0.567 -0.235 -2.890
C 1.968 1.996 -0.945

Structure: COC[C@H](Br)[Si](C)(C)C

13
C3H6BrNOS
Br -0.769 2.650 -1.361
C -0.306 0.431 0.524
H 0.573 0.508 -1.305
S 0.154 -2.673 -0.688
H -2.116 1.534 0.401
H -0.615 -2.544 0.399
N 0.570 0.032 -0.419
H 1.571 -1.358 0.728
H 2.054 -1.294 -0.976
C 1.213 -1.249 -0.290
O -0.517 -0.195 1.549
C -1.053 1.734 0.327
H -0.758 2.423 1.111

Structure: O=C(CBr)NCS